Conformers (computed, gas phase, atoms numbered as in the SMILES, hydrogens last, machine-learned potential, ±0.1 kcal/mol):

N#Cc1ccc([C@H]2N[C@H]2CN)cc1:

| conformer | shape | energy above the lowest (kcal/mol) |
| --- | --- | --- |
| 1 | C5-C6-C7-N8 -146°; N8-C9-C10-N11 27°; C9-C10-N11-H21 88°; hydrogen bond N8-H···N11 2.28 Å | 0.00 |
| 2 | C5-C6-C7-N8 -168°; N8-C9-C10-N11 158°; C9-C10-N11-H21 -59° | 0.65 |
| 3 | C5-C6-C7-N8 -134°; N8-C9-C10-N11 165°; C9-C10-N11-H21 65° | 0.70 |
| 4 | C5-C6-C7-N8 30°; N8-C9-C10-N11 -86°; C9-C10-N11-H21 179° | 1.04 |
| 5 | C5-C6-C7-N8 27°; N8-C9-C10-N11 -78°; C9-C10-N11-H21 -62° | 1.07 |

C[C@H](CCCc1ccccc1)OP(=O)(O)O:

| conformer | shape | energy above the lowest (kcal/mol) |
| --- | --- | --- |
| 1 | C1-C2-C3-C4 73°; C2-C3-C4-C5 57°; C3-C4-C5-C6 49°; C4-C5-C6-C7 59°; C1-C2-O12-P13 -140° | 0.00 |
| 2 | C1-C2-C3-C4 173°; C2-C3-C4-C5 -84°; C3-C4-C5-C6 65°; C4-C5-C6-C7 -105°; C1-C2-O12-P13 -128° | 1.19 |
| 3 | C1-C2-C3-C4 170°; C2-C3-C4-C5 168°; C3-C4-C5-C6 -72°; C4-C5-C6-C7 -85°; C1-C2-O12-P13 72° | 2.03 |
| 4 | C1-C2-C3-C4 180°; C2-C3-C4-C5 -60°; C3-C4-C5-C6 -53°; C4-C5-C6-C7 115°; C1-C2-O12-P13 -88° | 2.15 |
| 5 | C1-C2-C3-C4 178°; C2-C3-C4-C5 -178°; C3-C4-C5-C6 63°; C4-C5-C6-C7 -107°; C1-C2-O12-P13 -114° | 2.22 |

COc1ccc([C@H](SC)C(=O)c2ncn[nH]2)cc1:

| conformer | shape | energy above the lowest (kcal/mol) |
| --- | --- | --- |
| 1 | C1-O2-C3-C4 0°; C5-C6-C7-S8 -90°; C6-C7-S8-C9 -57°; C6-C7-C10-O11 38°; C7-C10-C12-N13 10° | 0.00 |
| 2 | C1-O2-C3-C4 0°; C5-C6-C7-S8 -129°; C6-C7-S8-C9 65°; C6-C7-C10-O11 95°; C7-C10-C12-N13 -9° | 0.47 |
| 3 | C1-O2-C3-C4 -180°; C5-C6-C7-S8 -130°; C6-C7-S8-C9 65°; C6-C7-C10-O11 96°; C7-C10-C12-N13 -8° | 0.55 |
| 4 | C1-O2-C3-C4 -1°; C5-C6-C7-S8 -126°; C6-C7-S8-C9 68°; C6-C7-C10-O11 58°; C7-C10-C12-N13 3° | 1.26 |

NS(=O)(=O)c1ccccc1NCN1CCOC1:

| conformer | shape | energy above the lowest (kcal/mol) |
| --- | --- | --- |
| 1 | H18-N1-S2-O3 -154°; N1-S2-C5-C6 -106°; C9-C10-N11-C12 -7°; C10-N11-C12-N13 -64°; N11-C12-N13-C14 -179°; hydrogen bond N11-H···O3 2.00 Å | 0.00 |
| 2 | H18-N1-S2-O3 112°; N1-S2-C5-C6 -109°; C9-C10-N11-C12 -7°; C10-N11-C12-N13 175°; N11-C12-N13-C14 170°; hydrogen bond N11-H···O4 2.04 Å | 0.99 |
| 3 | H18-N1-S2-O3 26°; N1-S2-C5-C6 107°; C9-C10-N11-C12 11°; C10-N11-C12-N13 63°; N11-C12-N13-C14 63°; hydrogen bond N11-H···O3 1.99 Å | 1.07 |
| 4 | H18-N1-S2-O3 24°; N1-S2-C5-C6 -46°; C9-C10-N11-C12 3°; C10-N11-C12-N13 68°; N11-C12-N13-C14 70°; hydrogen bond N11-H···O4 1.90 Å | 1.87 |
| 5 | H18-N1-S2-O3 144°; N1-S2-C5-C6 109°; C9-C10-N11-C12 9°; C10-N11-C12-N13 -179°; N11-C12-N13-C14 -174°; hydrogen bond N11-H···O3 2.04 Å | 2.32 |

O=C(C[C@H]1CSCN1)c1ccccc1Cl:

| conformer | shape | energy above the lowest (kcal/mol) |
| --- | --- | --- |
| 1 | O1-C2-C3-C4 -64°; C2-C3-C4-C5 -174°; O1-C2-C9-C10 50° | 0.00 |
| 2 | O1-C2-C3-C4 -28°; C2-C3-C4-C5 -60°; O1-C2-C9-C10 -56°; hydrogen bond N8-H···O1 2.17 Å | 0.01 |
| 3 | O1-C2-C3-C4 -60°; C2-C3-C4-C5 175°; O1-C2-C9-C10 47° | 0.17 |
| 4 | O1-C2-C3-C4 21°; C2-C3-C4-C5 73°; O1-C2-C9-C10 57° | 0.23 |
| 5 | O1-C2-C3-C4 -3°; C2-C3-C4-C5 -66°; O1-C2-C9-C10 55°; hydrogen bond N8-H···O1 2.20 Å | 1.01 |

CC(=O)O/C=C/N(C)Cc1ccco1:

| conformer | shape | energy above the lowest (kcal/mol) |
| --- | --- | --- |
| 1 | C1-C2-O4-C5 -179°; C2-O4-C5-C6 -178°; C5-C6-N7-C8 -7°; C6-N7-C9-C10 73°; N7-C9-C10-C11 100° | 0.00 |
| 2 | C1-C2-O4-C5 -177°; C2-O4-C5-C6 -179°; C5-C6-N7-C8 7°; C6-N7-C9-C10 -74°; N7-C9-C10-C11 -100° | 0.01 |
| 3 | C1-C2-O4-C5 -178°; C2-O4-C5-C6 -176°; C5-C6-N7-C8 7°; C6-N7-C9-C10 -71°; N7-C9-C10-C11 92° | 0.09 |
| 4 | C1-C2-O4-C5 179°; C2-O4-C5-C6 -178°; C5-C6-N7-C8 -6°; C6-N7-C9-C10 75°; N7-C9-C10-C11 -82° | 0.11 |
| 5 | C1-C2-O4-C5 180°; C2-O4-C5-C6 177°; C5-C6-N7-C8 6°; C6-N7-C9-C10 -76°; N7-C9-C10-C11 23° | 0.49 |